Conformers of O=C(O)[C@@H]1CCCCC[C@@H]1[N+](=O)[O-] (calculated, isolated molecules, atoms numbered as in the SMILES, hydrogens last, from a machine-learned potential, ±0.1 kcal/mol)

| conformer | shape | relative energy (kcal/mol) |
| --- | --- | --- |
| 1 | O1-C2-O3-H14 3°; O1-C2-C4-C5 -16°; C9-C10-N11-O12 75° | 0.00 |
| 2 | O1-C2-O3-H14 1°; O1-C2-C4-C5 96°; C9-C10-N11-O12 62° | 1.36 |
| 3 | O1-C2-O3-H14 4°; O1-C2-C4-C5 -6°; C9-C10-N11-O12 68° | 1.39 |
| 4 | O1-C2-O3-H14 4°; O1-C2-C4-C5 40°; C9-C10-N11-O12 -34° | 1.52 |
| 5 | O1-C2-O3-H14 -2°; O1-C2-C4-C5 -28°; C9-C10-N11-O12 6° | 1.94 |